Molecules in contact (calculated, isolated molecules, best geometry found, against the relaxed molecules far apart, from a machine-learned potential, ±0.4 kJ/mol)

| pair | binding energy (kJ/mol) |
| --- | --- |
| CC=C=O with C (methane) | 5.4 |
| N#CC1CC1 with Cl (hydrogen chloride) | 25.2 |
| FC(F)[C@@H]1CS1 with Nc1ccccc1 (aniline) | 25.9 |
| [SiH3]/C=C/CBr with CC(C)=O (acetone) | 26.1 |
| NC/C=C/C=O with N#Cc1ccccc1 (benzonitrile) | 29.6 |
| N#C[C@@H](O)S with Oc1ccccc1 (phenol) | 32.6 |